**Conformers, computed (gas phase, atoms numbered as in the SMILES, hydrogens last, ±0.4 kJ/mol)**

C=C[C@@H](OC/C=C\OC)C(C)C

| conformer | shape | energy above the lowest (kJ/mol) |
| --- | --- | --- |
| 1 | C1-C2-C3-O4 114°; C2-C3-O4-C5 -78°; C3-O4-C5-C6 -75°; O4-C5-C6-C7 112°; C6-C7-O8-C9 168° | 0.0 |
| 2 | C1-C2-C3-O4 118°; C2-C3-O4-C5 -76°; C3-O4-C5-C6 -75°; O4-C5-C6-C7 113°; C6-C7-O8-C9 177° | 2.6 |
| 3 | C1-C2-C3-O4 118°; C2-C3-O4-C5 -73°; C3-O4-C5-C6 179°; O4-C5-C6-C7 130°; C6-C7-O8-C9 -163° | 4.7 |
| 4 | C1-C2-C3-O4 118°; C2-C3-O4-C5 -72°; C3-O4-C5-C6 -179°; O4-C5-C6-C7 -139°; C6-C7-O8-C9 164° | 4.9 |
| 5 | C1-C2-C3-O4 127°; C2-C3-O4-C5 -74°; C3-O4-C5-C6 179°; O4-C5-C6-C7 124°; C6-C7-O8-C9 -160° | 7.0 |

CS(=O)(=O)c1ccc(O)c(-c2ccccc2)c1

| conformer | shape | energy above the lowest (kJ/mol) |
| --- | --- | --- |
| 1 | C1-S2-C5-C6 90°; C7-C8-O9-H23 175°; C8-C10-C11-C12 -54° | 0.0 |
| 2 | C1-S2-C5-C6 92°; C7-C8-O9-H23 -178°; C8-C10-C11-C12 55° | 1.2 |
| 3 | C1-S2-C5-C6 94°; C7-C8-O9-H23 3°; C8-C10-C11-C12 -46° | 9.6 |

C=CC[C@@H](C=C)N/C=C/c1ccc(F)cc1

| conformer | shape | energy above the lowest (kJ/mol) |
| --- | --- | --- |
| 1 | C1-C2-C3-C4 115°; C2-C3-C4-C5 177°; C3-C4-C5-C6 -117°; C3-C4-N7-C8 172°; C4-N7-C8-C9 -147° | 0.0 |
| 2 | C1-C2-C3-C4 -111°; C2-C3-C4-C5 -66°; C3-C4-C5-C6 121°; C3-C4-N7-C8 166°; C4-N7-C8-C9 154° | 1.9 |
| 3 | C1-C2-C3-C4 116°; C2-C3-C4-C5 75°; C3-C4-C5-C6 7°; C3-C4-N7-C8 70°; C4-N7-C8-C9 12° | 5.8 |
| 4 | C1-C2-C3-C4 -6°; C2-C3-C4-C5 170°; C3-C4-C5-C6 111°; C3-C4-N7-C8 158°; C4-N7-C8-C9 -148° | 6.3 |
| 5 | C1-C2-C3-C4 -124°; C2-C3-C4-C5 61°; C3-C4-C5-C6 -126°; C3-C4-N7-C8 172°; C4-N7-C8-C9 147° | 8.8 |

CC(=O)NCc1ccc(CCCc2cccc3ccccc23)cc1

| conformer | shape | energy above the lowest (kJ/mol) |
| --- | --- | --- |
| 1 | C1-C2-N4-C5 -174°; C2-N4-C5-C6 91°; N4-C5-C6-C7 106°; C8-C9-C10-C11 121°; C9-C10-C11-C12 -62° | 0.0 |
| 2 | C1-C2-N4-C5 -1°; C2-N4-C5-C6 -157°; N4-C5-C6-C7 81°; C8-C9-C10-C11 -121°; C9-C10-C11-C12 81° | 0.1 |
| 3 | C1-C2-N4-C5 -173°; C2-N4-C5-C6 89°; N4-C5-C6-C7 103°; C8-C9-C10-C11 -109°; C9-C10-C11-C12 60° | 1.9 |
| 4 | C1-C2-N4-C5 174°; C2-N4-C5-C6 -92°; N4-C5-C6-C7 74°; C8-C9-C10-C11 92°; C9-C10-C11-C12 -178° | 1.9 |
| 5 | C1-C2-N4-C5 174°; C2-N4-C5-C6 -89°; N4-C5-C6-C7 -101°; C8-C9-C10-C11 -76°; C9-C10-C11-C12 179° | 3.4 |

Fc1ccc([SiH2]CC(F)(F)F)cc1

| conformer | shape | energy above the lowest (kJ/mol) |
| --- | --- | --- |
| 1 | C4-C5-Si6-C7 93°; C5-Si6-C7-C8 72°; Si6-C7-C8-F9 61° | 0.0 |
| 2 | C4-C5-Si6-C7 89°; C5-Si6-C7-C8 180°; Si6-C7-C8-F9 60° | 0.3 |

Cc1ccc(/C=C/[C@@H]2C[C@@H]2C(C)(C)C)cc1

| conformer | shape | energy above the lowest (kJ/mol) |
| --- | --- | --- |
| 1 | C4-C5-C6-C7 178°; C6-C7-C8-C9 -160°; C9-C10-C11-C12 88° | 0.0 |
| 2 | C4-C5-C6-C7 -180°; C6-C7-C8-C9 -161°; C9-C10-C11-C12 -30° | 0.1 |
| 3 | C4-C5-C6-C7 -11°; C6-C7-C8-C9 -26°; C9-C10-C11-C12 -146° | 2.4 |
| 4 | C4-C5-C6-C7 161°; C6-C7-C8-C9 -26°; C9-C10-C11-C12 99° | 2.7 |